# Geometry and vibrations, calculated (gas phase, Å, at the energy minimum)

## C/N=C\c1ccc([N+](=O)[O-])cc1, C8H8N2O2

20
C/N=C\c1ccc([N+](=O)[O-])cc1
C 1.349 2.638 1.198
N 0.744 1.926 2.310
C 0.110 0.839 2.124
C -0.111 0.072 0.871
C -1.374 -0.483 0.652
C -1.639 -1.229 -0.487
C -0.609 -1.433 -1.391
N -0.873 -2.230 -2.597
O 0.055 -2.407 -3.371
O -2.004 -2.665 -2.749
C 0.664 -0.922 -1.194
C 0.906 -0.165 -0.057
H 2.422 2.443 1.191
H 0.937 2.383 0.220
H 1.218 3.702 1.374
H -0.361 0.405 3.005
H -2.159 -0.323 1.379
H -2.612 -1.653 -0.677
H 1.438 -1.123 -1.918
H 1.898 0.224 0.119

Vibrational wavenumbers, cm⁻¹: 42, 58, 86, 139, 198, 218, 272, 321, 357, 419, 441, 515, 536, 555, 637, 688, 722, 760, 833, 857, 865, 880, 932, 976, 992, 1001, 1035, 1121, 1132, 1133, 1164, 1199, 1220, 1321, 1342, 1386, 1405, 1437, 1444, 1492, 1518, 1532, 1586, 1647, 1651, 1698, 3023, 3096, 3098, 3123, 3189, 3210, 3236, 3236
Zero-point energy: 401 kJ/mol
Entropy at 298.15 K (vibrations below 60 cm^-1 counted as 60): 426.5 J/(mol K)
Rotational constants (GHz): 2.775, 0.468, 0.416

## CS[C@H](O)/C=C/c1ccc(C)cc1, C11H14OS

27
CS[C@H](O)/C=C/c1ccc(C)cc1
C 3.858 0.757 0.216
S 3.677 2.378 -0.548
C 2.020 2.829 0.073
O 2.006 3.002 1.469
C 1.002 1.815 -0.323
C 0.328 1.055 0.546
C -0.652 0.020 0.199
C -1.186 -0.127 -1.087
C -2.095 -1.134 -1.367
C -2.512 -2.031 -0.380
C -3.484 -3.129 -0.704
C -1.993 -1.877 0.902
C -1.081 -0.866 1.188
H 3.173 0.039 -0.226
H 4.883 0.443 0.035
H 3.686 0.824 1.287
H 1.821 3.773 -0.444
H 2.757 3.557 1.691
H 0.872 1.703 -1.392
H 0.522 1.196 1.602
H -0.901 0.560 -1.872
H -2.499 -1.222 -2.368
H -2.993 -3.935 -1.251
H -4.298 -2.760 -1.327
H -3.913 -3.554 0.201
H -2.307 -2.551 1.688
H -0.692 -0.763 2.193

Vibrational wavenumbers, cm⁻¹: 20, 22, 45, 74, 86, 110, 137, 179, 216, 231, 276, 328, 338, 372, 412, 418, 442, 513, 516, 649, 659, 694, 724, 750, 790, 823, 846, 867, 875, 952, 963, 982, 984, 997, 1001, 1008, 1039, 1064, 1127, 1138, 1202, 1212, 1236, 1244, 1282, 1310, 1328, 1338, 1354, 1357, 1407, 1418, 1443, 1471, 1492, 1495, 1502, 1554, 1616, 1662, 1705, 3013, 3038, 3054, 3104, 3127, 3149, 3153, 3168, 3168, 3173, 3178, 3185, 3191, 3826
Zero-point energy: 585 kJ/mol
Entropy at 298.15 K (vibrations below 60 cm^-1 counted as 60): 503.1 J/(mol K)
Rotational constants (GHz): 1.910, 0.262, 0.257

## CS[C@H](O)/C=C\c1ccc(C)cc1, C11H14OS

27
CS[C@H](O)/C=C\c1ccc(C)cc1
C 0.233 3.931 1.025
S -0.232 3.289 -0.595
C 1.104 2.073 -0.799
O 2.376 2.689 -0.813
C 0.852 1.302 -2.056
C 0.366 0.057 -2.151
C -0.087 -0.815 -1.059
C 0.134 -2.193 -1.160
C -0.256 -3.055 -0.146
C -0.896 -2.576 0.998
C -1.291 -3.509 2.106
C -1.148 -1.209 1.082
C -0.755 -0.337 0.071
H 1.260 4.285 1.010
H -0.436 4.759 1.244
H 0.114 3.163 1.786
H 1.109 1.417 0.070
H 2.361 3.366 -1.496
H 1.151 1.812 -2.966
H 0.330 -0.384 -3.141
H 0.624 -2.586 -2.041
H -0.069 -4.117 -0.246
H -1.671 -4.450 1.711
H -0.435 -3.740 2.741
H -2.061 -3.067 2.736
H -1.672 -0.818 1.945
H -1.006 0.713 0.142

Vibrational wavenumbers, cm⁻¹: 33, 40, 50, 70, 95, 137, 145, 160, 197, 270, 300, 302, 359, 376, 418, 423, 454, 484, 546, 635, 669, 692, 729, 738, 764, 812, 837, 852, 863, 972, 977, 982, 990, 997, 1008, 1030, 1041, 1064, 1096, 1135, 1199, 1208, 1228, 1233, 1248, 1289, 1327, 1348, 1352, 1418, 1420, 1432, 1452, 1474, 1494, 1496, 1501, 1554, 1612, 1662, 1691, 3038, 3048, 3091, 3105, 3128, 3138, 3144, 3156, 3163, 3167, 3170, 3184, 3186, 3799
Zero-point energy: 586 kJ/mol
Entropy at 298.15 K (vibrations below 60 cm^-1 counted as 60): 500.1 J/(mol K)
Rotational constants (GHz): 1.323, 0.352, 0.304

## O=C(O)[P@H]C[N+](=O)[O-], C2H4NO4P

12
O=C(O)[P@H]C[N+](=O)[O-]
O 0.146 1.695 1.478
C 0.601 0.585 1.561
O 1.040 0.048 2.714
P 0.904 -0.553 0.128
C -0.501 0.121 -0.874
N -0.493 -0.516 -2.220
O -0.855 0.153 -3.170
O -0.142 -1.689 -2.266
H 0.922 0.721 3.399
H 0.252 -1.657 0.704
H -0.398 1.192 -1.008
H -1.475 -0.099 -0.446

Vibrational wavenumbers, cm⁻¹: 33, 50, 72, 118, 205, 313, 428, 460, 517, 586, 655, 705, 717, 724, 812, 870, 941, 976, 1147, 1211, 1271, 1334, 1405, 1453, 1608, 1771, 2460, 3105, 3182, 3735
Zero-point energy: 197 kJ/mol
Entropy at 298.15 K (vibrations below 60 cm^-1 counted as 60): 393.4 J/(mol K)
Rotational constants (GHz): 4.661, 0.863, 0.748

## C=C[C@H](OC(=O)CCCO)N(C)C, C9H17NO3

30
C=C[C@H](OC(=O)CCCO)N(C)C
C -2.881 2.107 0.364
C -1.805 2.182 1.143
C -0.543 1.395 0.969
O -0.770 0.409 -0.093
C 0.163 0.297 -1.045
O 1.151 0.990 -1.122
C -0.211 -0.781 -2.033
C 0.962 -1.236 -2.887
C 1.901 -2.171 -2.142
O 2.315 -1.659 -0.886
N -0.125 0.779 2.182
C 1.213 0.213 2.100
C -1.072 -0.186 2.720
H -2.928 1.421 -0.467
H -3.738 2.736 0.552
H -1.775 2.871 1.977
H 0.261 2.043 0.625
H -1.002 -0.359 -2.656
H -0.655 -1.610 -1.481
H 0.592 -1.757 -3.771
H 1.510 -0.359 -3.235
H 2.766 -2.401 -2.771
H 1.393 -3.111 -1.922
H 2.528 -0.728 -1.003
H 1.532 -0.079 3.099
H 1.263 -0.670 1.450
H 1.904 0.963 1.719
H -2.062 0.259 2.782
H -0.753 -0.466 3.722
H -1.135 -1.094 2.110

Vibrational wavenumbers, cm⁻¹: 30, 44, 64, 84, 98, 116, 146, 161, 202, 227, 264, 266, 289, 297, 327, 365, 386, 434, 472, 505, 553, 579, 608, 670, 690, 833, 863, 888, 922, 934, 953, 955, 1005, 1025, 1042, 1074, 1092, 1105, 1124, 1126, 1131, 1181, 1192, 1232, 1237, 1247, 1301, 1312, 1340, 1361, 1380, 1392, 1410, 1420, 1444, 1447, 1454, 1464, 1478, 1484, 1490, 1504, 1515, 1526, 1533, 1699, 1770, 2989, 2992, 3018, 3048, 3053, 3076, 3087, 3090, 3097, 3103, 3106, 3131, 3136, 3159, 3178, 3253, 3797
Zero-point energy: 682 kJ/mol
Entropy at 298.15 K (vibrations below 60 cm^-1 counted as 60): 510.9 J/(mol K)
Rotational constants (GHz): 1.260, 0.501, 0.414